## Geometry (computed, isolated molecules, Å, at the energy minimum)

34
C14H19N
C 0.7123 -2.8840 0.2433
C -0.7093 1.5261 1.7607
H 0.4809 2.8709 -2.4802
H -2.5838 -2.9582 -0.4710
H -0.3804 1.9489 2.7183
H 1.6612 4.4364 -0.6773
H -0.7650 1.2534 -0.8891
H 0.0693 -5.4818 0.0706
C 0.9482 -1.5266 0.0610
H 2.2262 0.7637 -1.1408
C -0.8188 -4.8886 0.2817
H 1.2774 0.9397 1.3177
C 1.3410 3.4040 -0.6030
C -1.5874 -2.5629 -0.3171
H -2.1659 -0.5484 -0.7835
H -1.5731 3.2103 0.9934
H -1.0283 0.5002 1.9486
C -1.3521 -1.2037 -0.4995
H -2.6173 2.2639 1.8033
H 1.0785 0.5158 -2.4483
N -1.8333 2.2473 1.1660
H 1.9487 -1.1402 0.2104
C 1.3329 2.5806 -1.8576
C -0.0813 -0.6624 -0.3166
H 1.5295 -3.5344 0.5291
H -1.6269 -5.2450 -0.3549
C 0.1622 0.8114 -0.5164
H 2.2262 2.8018 -2.4448
H 1.0503 3.5513 1.4636
C 0.4894 1.5108 0.8113
H -1.1054 -5.0794 1.3168
C 1.2628 1.0921 -1.5407
C -0.5597 -3.4252 0.0578
C 0.9907 2.9123 0.5873
SMILES: Cc1ccc([C@@H]2CCC=C[C@H]2CN)cc1

46
C19H22F2N2O
H 3.7805 3.9420 -0.2929
H -1.8972 -4.0185 -1.6101
H -0.9378 0.3726 -0.8734
F 2.8003 2.6546 -2.9624
C 3.4379 2.8721 1.5511
H -7.1540 -2.1662 0.4104
H -5.2807 -0.9307 1.4715
H -4.3595 -4.4647 -1.8886
H 2.6379 2.8033 2.2888
C -0.0451 0.7763 -0.3958
O 1.9288 3.0094 -0.3594
C -4.5724 -3.6939 -1.1594
H 3.3654 0.8090 -2.4843
H 3.1996 -0.0930 -0.2212
N 0.5390 -0.2491 0.4611
H -0.9344 0.0319 1.9785
C -3.7608 -1.9923 0.3954
H -0.3494 1.6538 0.1944
H 4.7941 1.5559 0.5281
H 0.0680 -1.4234 2.0992
H 4.0886 0.8548 1.9713
C 3.2444 1.7889 -2.0203
F 4.4873 2.2199 -1.6601
H 2.0664 -0.4261 1.8574
C -6.1307 -2.3907 0.1446
C 1.6596 0.3304 1.1833
H 1.1864 0.2973 -2.0591
C -2.1385 -3.2575 -0.8791
C 0.9591 1.1772 -1.4532
C -1.5260 -1.5501 0.6951
C -0.4497 -0.7642 1.3972
C 2.7848 0.7977 0.2609
C 2.2552 1.7232 -0.8514
C -1.1585 -2.5416 -0.2536
H 2.4850 4.6136 0.7001
N -2.7712 -1.2771 1.0090
H 1.3161 1.1722 1.8049
H 4.2705 3.3926 2.0265
C -3.4942 -2.9979 -0.5640
C 2.9522 3.6887 0.3698
C -5.1024 -1.7024 0.7364
H -0.1108 -2.6943 -0.4672
H 0.5456 1.9454 -2.1049
C -5.8654 -3.3964 -0.8113
H -6.6867 -3.9319 -1.2655
C 3.8729 1.4792 1.1018
SMILES: FC(F)[C@@]12CCN(Cc3ccc4ccccc4n3)C[C@@H]1CCCO2

46
C19H22F2N2O
N -0.1822 -0.6237 1.3410
C 4.9768 2.3914 -0.8297
H -5.1114 -0.5386 -1.1567
F -3.5496 -2.2004 -1.2517
H 1.3979 -1.2879 2.4978
H -5.6899 0.8969 -0.3104
H -1.0595 -2.4912 1.8263
H -0.5809 -1.5175 -0.5513
C 3.9393 0.1942 -0.5731
C -2.4671 0.5009 -1.5068
H 6.4694 0.1121 -2.8387
H -1.9383 1.0038 0.4769
C 4.0057 1.5629 -0.2199
O -4.2695 -0.0991 0.6885
C -3.1975 -2.1845 0.0659
C 5.7791 0.5073 -2.1074
C 1.1734 -1.1434 1.4379
H -2.5735 0.0858 2.5113
C -0.6102 -0.5333 -0.0529
H 1.4272 1.4889 1.9917
F -4.1904 -2.8202 0.7361
H 6.5849 2.5100 -2.2211
C 2.1760 -0.1854 0.8500
H -2.2970 -2.7872 0.1572
H 3.1000 3.0787 1.0326
C -1.0984 -1.4333 2.1355
H -2.5378 -0.3553 -2.1761
H 4.7768 -1.3646 -1.7832
H -3.6855 2.1320 -0.8289
C 2.1659 1.1714 1.2702
C -1.9946 0.0871 -0.1202
C 5.8458 1.8737 -1.7556
H -0.7584 -1.4046 3.1714
C -2.5283 -0.9080 2.0665
H -4.2605 1.4130 -2.3302
C -3.8241 1.1855 -1.3565
H 1.2912 -2.1123 0.9334
H 5.0205 3.4371 -0.5543
C -3.0240 -0.7670 0.6280
H -1.7435 1.1945 -1.9392
H 0.0954 0.1049 -0.5873
C -4.8011 0.3263 -0.5700
C 3.0767 2.0375 0.7373
H -3.1962 -1.5593 2.6293
N 3.0207 -0.6624 -0.0341
C 4.8469 -0.3167 -1.5294
SMILES: FC(F)[C@@]12CCN(Cc3ccc4ccccc4n3)C[C@H]1CCCO2

27
C10H14O2S
C -1.1130 -1.7124 -2.6167
H 1.2923 -0.8024 -1.9184
H 0.8817 1.6709 -1.6313
C 0.6133 -0.4596 -1.1261
C -1.0128 -0.3087 -3.1519
O 0.4064 0.1377 3.9921
H 1.2260 -1.6339 2.0997
H -1.5173 -0.1219 1.9641
C -0.7891 -0.5756 -1.6921
S 0.2885 1.0675 2.9056
C 0.9421 0.9678 -0.8091
O 0.5552 2.4605 3.1231
C 1.2836 1.4086 0.4022
H -1.4202 1.5682 1.3597
H 0.6062 -2.4142 -0.1036
C 1.1282 -0.9369 1.2786
H 2.3516 0.6264 2.0880
H -0.3125 -2.3968 -2.8589
C -1.3345 0.9166 2.2243
H -1.5738 -0.2615 -1.0152
H -1.9237 0.1869 -3.4492
H 1.4966 2.4551 0.5719
H -2.0069 1.2379 3.0162
H -0.1454 -0.0631 -3.7480
C 1.3841 0.5032 1.5876
H -2.0918 -2.1618 -2.5535
C 0.7854 -1.3584 0.0608
SMILES: CS(=O)(=O)[C@H]1C=C[C@@H](C2CC2)C=C1

32
C15H14O2S
C -2.1389 2.7792 -0.2428
H 3.3746 -1.1390 0.0474
H -1.9743 0.8918 3.6553
H -0.6122 -0.0597 -4.0911
C -0.0273 -0.3135 -3.2177
H 2.6009 -0.6629 2.3121
C 1.9180 -0.4989 1.4745
H 0.4103 -2.8213 -0.9779
C -1.8702 1.0494 1.5044
C 0.5340 -0.8320 1.9607
O 0.5793 0.7593 3.7228
O -0.0634 -1.8453 1.6736
H 2.2092 -2.3812 0.4823
C 1.4997 -0.9789 -0.9638
S -1.9696 2.7661 1.4606
C 0.9076 0.5865 -2.7161
C -1.9477 0.5216 0.2431
H -2.2608 3.7115 -0.7675
C 1.6637 0.2534 -1.5989
H -2.0776 -0.6517 2.7690
C 0.5557 -1.8697 -1.4710
C 2.3193 -1.3218 0.2545
C -0.1137 0.1629 2.9324
C -1.6091 0.3308 2.7983
H -1.8820 -0.5378 0.0431
C -0.2021 -1.5420 -2.5915
H 1.0496 1.5449 -3.1955
H 1.9570 0.5725 1.2673
H 2.3940 0.9578 -1.2190
H -0.9259 -2.2477 -2.9748
H -2.1901 1.2994 -1.8133
C -2.1077 1.5163 -0.7602
SMILES: O=C(CCc1ccccc1)C(=O)Cc1cccs1

24
C10H12OS
H -2.4376 -0.9204 3.2934
H 2.1967 -0.0561 -1.9789
C -1.6579 -1.6291 3.0118
C -0.6926 -0.9556 0.7879
C 0.4734 -0.3025 2.7728
H -2.1311 -2.4416 2.4642
H 2.2608 0.8454 2.4822
H -1.5109 -1.4556 0.2874
O -0.9075 -0.8245 -1.9826
H -0.4507 1.5879 -4.3457
H 2.0866 0.8444 0.0285
C 1.4366 0.3371 2.0023
C 1.3423 0.3277 0.6161
C -0.6054 -0.9578 2.1753
H -0.6914 3.1346 -3.5077
H -1.3007 1.6323 -2.7841
H 0.5592 -0.2958 3.8520
H 1.0996 -0.3080 -3.3560
S 1.0810 1.9497 -2.5211
C 1.2044 0.1494 -2.3745
C -0.5006 2.0727 -3.3734
C 0.2713 -0.3208 0.0020
C 0.1073 -0.3793 -1.4801
H -1.2326 -2.0340 3.9283
SMILES: CSCC(=O)c1cccc(C)c1